Calculated proton affinities (gas phase, 298.15 K, machine-learned potential, ±0.02 eV)

COC(=O)CC(=O)CC(O)c1ccncc1

ion formed                      atom  proton affinity (eV)
COC(=O)CC(=O)CC(O)c1cc[nH+]cc1  N     10.018
COC(=[OH+])CC(=O)CC(O)c1ccncc1  O     9.099
COC(=O)CC(=[OH+])CC(O)c1ccncc1  O     9.093

Cc1cc(COC2(N)CCCN2)ccn1

ion formed                    atom  proton affinity (eV)
Cc1cc(COC2(N)CCCN2)cc[nH+]1   N     10.142
Cc1cc(COC2([NH3+])CCCN2)ccn1  N     9.718

C#CC1NC1c1ccc(F)cc1

ion formed                atom  proton affinity (eV)
C#CC1[NH2+]C1c1ccc(F)cc1  N     9.366

C#CC1CCCC(SC)C1

ion formed           atom  proton affinity (eV)
C#CC1CCCC([SH+]C)C1  S     8.972

CC(=O)CC=COO

ion formed        atom  proton affinity (eV)
CC(=[OH+])CC=COO  O     8.789

NS(=O)(=O)C[N+](=O)[O-]

ion formed                   atom  proton affinity (eV)
NS(=O)(=[OH+])C[N+](=O)[O-]  O     7.774

C#CCC=C(C1CC1)N(C)C

ion formed               atom  proton affinity (eV)
C#CCC=C(C1CC1)[NH+](C)C  N     10.043